Computed tautomeric equilibria (isolated molecules, 298.15 K, ±0.3 kcal/mol):

| tautomer A | tautomer B | ΔH (A to B) (kcal/mol) | ΔG (A to B) (kcal/mol) | B at equilibrium (%) |
| --- | --- | --- | --- | --- |
| Sc1ccnnn1 | S=c1cc[nH]nn1 | 6.4 | 6.3 | <1 |
| Sc1ccnnn1 | S=c1ccnn[nH]1 | -3.8 | -3.4 | >99 |
| Sc1cn[nH]c1 | SC1=CN=NC1 | 24.1 | 24.0 | <1 |
| Sc1cn[nH]c1 | S=C1C=NNC1 | 19.9 | 20.2 | <1 |
| Sc1cn[nH]c1 | S=C1CN=NC1 | 28.4 | 28.7 | <1 |
| Sc1cn[nH]n1 | Sc1c[nH]nn1 | 3.4 | 3.3 | <1 |
| Sc1cn[nH]n1 | S=c1cn[nH][nH]1 | 16.3 | 17.0 | <1 |
| Sc1cn[nH]n1 | S=C1CN=NN1 | 13.3 | 13.7 | <1 |
| Sc1cn[nH]n1 | Sc1cnn[nH]1 | 3.5 | 3.7 | <1 |
| Sc1cnncn1 | S=c1cnnc[nH]1 | 0.0 | 0.3 | 39 |
| Sc1cnncn1 | S=c1cn[nH]cn1 | 1.5 | 1.4 | 8 |
| Sc1nc[nH]n1 | Sc1ncn[nH]1 | 0.2 | -0.1 | 53 |
| Sc1nc[nH]n1 | S=c1nc[nH][nH]1 | 16.8 | 17.3 | <1 |
| Sc1nc[nH]n1 | S=c1[nH]cn[nH]1 | -3.1 | -2.5 | 99 |
| Sc1nc[nH]n1 | Sc1nnc[nH]1 | 6.1 | 5.8 | <1 |
| Sc1nn[nH]n1 | Sc1nnn[nH]1 | 1.7 | 1.5 | 7 |
| Sc1nn[nH]n1 | S=c1nn[nH][nH]1 | 22.8 | 23.1 | <1 |
| Sc1nn[nH]n1 | S=c1[nH]nn[nH]1 | -2.5 | -1.6 | 94 |
| Sc1nnc[nH]1 | S=c1nc[nH][nH]1 | 10.7 | 11.5 | <1 |
| Sc1nnc[nH]1 | S=c1[nH]cn[nH]1 | -9.2 | -8.4 | >99 |
| Sc1nnc[nH]1 | Sc1ncn[nH]1 | -5.9 | -5.9 | >99 |
| Sc1nnc[nH]1 | Sc1nc[nH]n1 | -6.1 | -5.8 | >99 |